**Calculated enthalpies of isomers (isolated molecules, 298.15 K, from a machine-learned potential, ±1 kJ/mol)**

**C14H29NSi**

isomer,enthalpy above the lowest of these (kJ/mol)
CN(C1CCCC1)[C@H]1CCC[C@@H]1[Si](C)(C)C,0
CN(C1CCCC1)[C@H]1CCC[C@H]1[Si](C)(C)C,1

**C8H14O4S2**

isomer,enthalpy above the lowest of these (kJ/mol)
C=C[C@H](OC/C=C/[S@](C)=O)S(C)(=O)=O,0
C=C[C@H](OC/C=C/[S@@](C)=O)S(C)(=O)=O,2
C=C[C@H](OC/C=C\[S@](C)=O)S(C)(=O)=O,9
C=C[C@H](OC/C=C\[S@@](C)=O)S(C)(=O)=O,17